Conformers of CO[C@H]1C[C@H](C(F)F)C[C@H]2CCC[C@@H]2C1 (computed, gas phase, atoms numbered as in the SMILES, hydrogens last, from a machine-learned potential, ±0.1 kcal/mol)

conformer: shape | energy above the lowest (kcal/mol)
- 1: C1-O2-C3-C4 66°; C4-C5-C6-F7 -56° | 0.00
- 2: C1-O2-C3-C4 157°; C4-C5-C6-F7 179° | 0.75
- 3: C1-O2-C3-C4 65°; C4-C5-C6-F7 178° | 0.75
- 4: C1-O2-C3-C4 158°; C4-C5-C6-F7 -56° | 0.94
- 5: C1-O2-C3-C4 167°; C4-C5-C6-F7 53° | 1.10